Geometry and vibrations of CCO[C@]1(C(N)=O)[C@H]([P@@](C)[C@H](NC)S(N)(=O)=O)CC[C@@H]1[Si](C)(C)C, C14H32N3O4PSSi, computed (isolated molecules, Å, at the energy minimum)

56
C14H32N3O4PSSi
C -1.272 -2.765 -0.543
P -1.170 -1.863 1.055
H -0.908 -3.799 2.458
H 1.102 -1.831 3.147
H -1.901 2.173 -0.516
H 1.805 1.205 -0.353
H -1.755 -3.721 -0.346
H -4.312 1.591 -0.638
C 0.082 -0.517 0.763
H 3.062 3.554 -1.214
C 2.473 3.298 -2.096
C 0.006 0.172 -0.618
H 0.515 -2.319 5.380
O -1.308 0.296 -1.151
C 0.235 -3.012 4.590
H -1.909 -2.179 -1.201
H 0.190 1.794 -3.783
C 0.751 1.508 -0.372
H 0.499 4.739 0.078
O 1.855 -1.194 -1.359
H -0.460 2.596 1.096
H 2.542 4.132 -2.797
H 0.750 0.400 2.615
H -0.941 0.667 2.294
H 0.685 -1.346 -3.544
H 1.081 -0.945 0.785
H 1.219 2.437 1.545
C -2.226 1.131 -0.459
H -1.086 4.354 -0.588
N 0.245 -0.746 -2.870
C -3.571 0.958 -1.123
H -1.301 2.307 -2.989
H -0.322 -2.972 -1.027
C 0.038 0.606 1.819
N 2.275 -2.905 1.067
H 2.207 -2.562 0.110
C -0.269 2.588 -3.196
H -0.686 -0.399 -3.014
H 0.917 -3.863 4.595
H -0.774 -3.365 4.803
H 0.054 5.306 -1.530
S 1.154 -4.032 1.480
H -3.898 -0.078 -1.049
H 2.936 2.427 -2.562
H -3.517 1.233 -2.176
C -0.030 4.467 -0.836
H 3.197 -3.239 1.309
H -2.282 0.841 0.592
C -0.192 -3.026 2.161
Si 0.698 2.938 -1.634
C 0.387 1.912 1.075
H -0.281 3.493 -3.808
O 1.748 -4.766 2.559
N 0.214 -2.281 3.326
O 0.663 -4.731 0.333
C 0.786 -0.667 -1.645

Vibrational wavenumbers, cm⁻¹: 20, 30, 43, 48, 57, 79, 94, 95, 100, 114, 123, 126, 149, 159, 167, 176, 179, 183, 188, 191, 194, 200, 209, 214, 219, 228, 235, 242, 249, 262, 271, 292, 308, 315, 347, 355, 362, 379, 384, 397, 407, 416, 455, 488, 499, 508, 573, 605, 631, 643, 651, 665, 678, 695, 696, 702, 704, 723, 736, 762, 766, 777, 796, 798, 833, 835, 855, 859, 866, 889, 908, 914, 926, 940, 963, 986, 1003, 1010, 1046, 1058, 1077, 1095, 1106, 1115, 1134, 1147, 1152, 1158, 1161, 1181, 1192, 1196, 1221, 1226, 1257, 1273, 1285, 1289, 1296, 1304, 1311, 1315, 1323, 1330, 1343, 1349, 1379, 1400, 1412, 1441, 1456, 1459, 1459, 1462, 1463, 1469, 1471, 1478, 1479, 1493, 1494, 1500, 1502, 1505, 1520, 1532, 1535, 1600, 1610, 1732, 3014, 3022, 3023, 3026, 3030, 3033, 3043, 3048, 3051, 3054, 3064, 3074, 3092, 3104, 3104, 3106, 3108, 3110, 3112, 3112, 3123, 3124, 3129, 3130, 3135, 3135, 3156, 3433, 3536, 3593, 3609, 3734
Zero-point energy: 296.1 kcal/mol
Entropy at 298.15 K (vibrations below 60 cm^-1 counted as 60): 793.6 J/(mol K)
Rotational constants (GHz): 0.355, 0.121, 0.119